Reaction enthalpies from bond strengths (calculated, gas phase, 298.15 K, bond dissociation enthalpies in kJ/mol, ±2 kJ/mol)

OCCOCBr + ClCl → OCCl + ClCOCBr; broken C-C in OCCOCBr 363.3, Cl-Cl in ClCl 242.0; formed C-Cl in OCCl 348.1, C-Cl in ClCOCBr 350.7; ΔH 605.3 - 698.8 = -93.5 kJ/mol

OCCOCC(F)(F)F + CCl → C + OC(Cl)COCC(F)(F)F; broken H-C in OCCOCC(F)(F)F 396.0, C-Cl in CCl 349.7; formed H-C in C 438.0, C-Cl in OC(Cl)COCC(F)(F)F 344.1; ΔH 745.7 - 782.1 = -36.4 kJ/mol